# Computed deprotonation enthalpies (isolated molecules, 298.15 K, from a machine-learned potential, ±1.8 kJ/mol)

## C#CCC#CCSC

ion formed,atom,deprotonation enthalpy (kJ/mol)
[C-]#CCC#CCSC,C,1561.8

## C#CCC(=O)OC

ion formed,atom,deprotonation enthalpy (kJ/mol)
C#C[CH-]C(=O)OC,C,1476.8
[C-]#CCC(=O)OC,C,1570.1

## C#CCC(C)(C)C

ion formed,atom,deprotonation enthalpy (kJ/mol)
[C-]#CCC(C)(C)C,C,1587.1

## C#CCC1CC1

ion formed,atom,deprotonation enthalpy (kJ/mol)
[C-]#CCC1CC1,C,1585.1

## C#CCC=O

ion formed,atom,deprotonation enthalpy (kJ/mol)
C#C[CH-]C=O,C,1456.6
[C-]#CCC=O,C,1555.0

## C#CCCC#CC(C)=O

ion formed,atom,deprotonation enthalpy (kJ/mol)
C#CCCC#CC([CH2-])=O,C,1505.9
[C-]#CCCC#CC(C)=O,C,1560.0